**Computed conformers of OC/C=C/[C@@H]1C[C@H]1[C@@H]1CO1 (gas phase, atoms numbered as in the SMILES, hydrogens last, from a machine-learned potential, ±0.004 eV)**

| conformer | shape | ΔE (eV) |
| --- | --- | --- |
| 1 | H11-O1-C2-C3 55°; O1-C2-C3-C4 -118°; C3-C4-C5-C6 -19°; C6-C7-C8-C9 115° | 0.000 |
| 2 | H11-O1-C2-C3 54°; O1-C2-C3-C4 -120°; C3-C4-C5-C6 90°; C6-C7-C8-C9 117° | 0.001 |
| 3 | H11-O1-C2-C3 -55°; O1-C2-C3-C4 121°; C3-C4-C5-C6 -16°; C6-C7-C8-C9 -125° | 0.023 |
| 4 | H11-O1-C2-C3 53°; O1-C2-C3-C4 -120°; C3-C4-C5-C6 93°; C6-C7-C8-C9 -123° | 0.039 |
| 5 | H11-O1-C2-C3 170°; O1-C2-C3-C4 121°; C3-C4-C5-C6 44°; C6-C7-C8-C9 116° | 0.074 |